**Computed conformers (isolated molecules, atoms numbered as in the SMILES, hydrogens last, machine-learned potential, ±0.1 kcal/mol)**

CC(C)[C@H]1C[C@@H](C=O)CC[C@H]1N(C)C

{"conformer": "1", "shape": "C1-C2-C4-C5 53°; C5-C6-C7-O8 3°; C10-C11-N12-C13 -75°; C2 on C4 equatorial; C7 on C6 equatorial; N12 on C11 axial", "delta_e_kcal_per_mol": 0.00}
{"conformer": "2", "shape": "C1-C2-C4-C5 54°; C5-C6-C7-O8 -120°; C10-C11-N12-C13 -75°; C2 on C4 equatorial; C7 on C6 equatorial; N12 on C11 axial", "delta_e_kcal_per_mol": 0.45}
{"conformer": "3", "shape": "C1-C2-C4-C5 81°; C5-C6-C7-O8 123°; C10-C11-N12-C13 47°; C2 on C4 equatorial; C7 on C6 equatorial; N12 on C11 axial", "delta_e_kcal_per_mol": 1.08}
{"conformer": "4", "shape": "C1-C2-C4-C5 -54°; C5-C6-C7-O8 122°; C10-C11-N12-C13 -76°; C2 on C4 equatorial; C7 on C6 equatorial; N12 on C11 axial", "delta_e_kcal_per_mol": 1.08}
{"conformer": "5", "shape": "C1-C2-C4-C5 179°; C5-C6-C7-O8 -120°; C10-C11-N12-C13 -76°; C2 on C4 equatorial; C7 on C6 equatorial; N12 on C11 axial", "delta_e_kcal_per_mol": 1.54}

CNC(=O)[C@]1(F)[C@@H](Br)O[C@H]1F

{"conformer": "1", "shape": "C1-N2-C3-O4 1°; N2-C3-C5-F6 4°", "delta_e_kcal_per_mol": 0.00}
{"conformer": "2", "shape": "C1-N2-C3-O4 -179°; N2-C3-C5-F6 50°", "delta_e_kcal_per_mol": 5.29}
{"conformer": "3", "shape": "C1-N2-C3-O4 -2°; N2-C3-C5-F6 179°", "delta_e_kcal_per_mol": 5.73}
{"conformer": "4", "shape": "C1-N2-C3-O4 -180°; N2-C3-C5-F6 -51°", "delta_e_kcal_per_mol": 5.99}